Isomers (computed, gas phase, 298.15 K):

C5H11NO2S2 (±0.5 kcal/mol):

| isomer | enthalpy above the lowest of these (kcal/mol) |
| --- | --- |
| NC(=O)CSSCCCO | 0.0 |
| CSC/N=C/CS(C)(=O)=O | 35.3 |
| O=S(=O)(CC1CC1)NCS | 41.4 |
| O=S(=O)(CS)NCC1CC1 | 41.5 |

C3H8N5OP (±0.5 kcal/mol):

| isomer | enthalpy above the lowest of these (kcal/mol) |
| --- | --- |
| CP(C)N(O)c1nnn[nH]1 | 0.0 |
| C[P@](CNO)c1nnn[nH]1 | 7.5 |

C10H13NO4S (±0.7 kcal/mol):

| isomer | enthalpy above the lowest of these (kcal/mol) |
| --- | --- |
| CC(=O)OCNc1cccc(S(C)(=O)=O)c1 | 0.0 |
| COC(=O)CNc1cccc(S(C)(=O)=O)c1 | 7.3 |

C10H7N3O3S (±0.7 kcal/mol):

| isomer | enthalpy above the lowest of these (kcal/mol) |
| --- | --- |
| O=C(Nc1ccccc1C(=O)O)c1cnsn1 | 0.0 |
| O=C(Nc1ccccc1)c1nnsc1C(=O)O | 19.3 |
| N#CCS(=O)(=O)c1nccc2c(O)ccnc12 | 49.2 |

C10H10N2O (±0.2 kcal/mol):

| isomer | enthalpy above the lowest of these (kcal/mol) |
| --- | --- |
| N#C[C@H](Cc1ccncc1)[C@@H]1CO1 | 0.0 |
| N#C[C@H](Cc1ccncc1)[C@H]1CO1 | 0.3 |

C5H7BrN4O (±0.5 kcal/mol):

| isomer | enthalpy above the lowest of these (kcal/mol) |
| --- | --- |
| NN[C@](O)(Br)c1cncnc1 | 0.0 |
| CN(CC=O)c1nc(Br)n[nH]1 | 0.4 |
| CC(C)C(=O)n1nnc(Br)n1 | 10.9 |
| NCN(O)c1nccc(Br)n1 | 11.9 |

C13H25NO2 (±0.3 kcal/mol):

| isomer | enthalpy above the lowest of these (kcal/mol) |
| --- | --- |
| CO[C@H]1CCC[C@H]2NC[C@H](OC)[C@@H](C)[C@H]2C1 | 0.0 |
| CO[C@H]1CCC[C@@H]2NC[C@H](OC)[C@H](C)[C@H]2C1 | 0.1 |
| CO[C@H]1CCC[C@@H]2NC[C@H](OC)[C@@H](C)[C@H]2C1 | 1.0 |
| CO[C@H]1CCC[C@H]2NC[C@@H](OC)[C@@H](C)[C@@H]2C1 | 1.2 |

C12H13NO3 (±0.7 kcal/mol):

| isomer | enthalpy above the lowest of these (kcal/mol) |
| --- | --- |
| CC(=O)N[C@H]1C(=O)OC[C@H]1c1ccccc1 | 0.0 |
| Cc1ccc(/C=N/C(=O)CCC(=O)O)cc1 | 5.2 |
| CC(=O)O/C=N\C(=O)Cc1ccc(C)cc1 | 14.0 |
| COC(=O)[C@H]1CC[C@@H](c2ccncc2)C1=O | 19.2 |
| CO[C@](O)(Cc1ccc(C#N)cc1)C(C)=O | 29.2 |
| COc1ccc(/C=C/[C@H](C=O)C(N)=O)cc1 | 34.7 |
| COCc1cc(-c2ccc(OC)cc2)no1 | 73.8 |
| C=CO[C@H](/C=C/[N+](=O)[O-])c1ccc(C)cc1 | 114.3 |